Effects of one substituent, computed (gas phase, 298.15 K, from a machine-learned potential, ±2 kJ/mol)

Addition of bromine to the C=C bond with BrBr:

substituent      molecule              product                      reaction enthalpy (kJ/mol)
H                NC1=CC1               NC1(Br)CC1Br                 -196
cyclopropyl      NC1=CC1C1CC1          NC1(Br)C(Br)C1C1CC1          -194
dimethylamino    CN(C)C1C=C1N          CN(C)C1C(Br)C1(N)Br          -186
chloromethyl     NC1=CC1CCl            NC1(Br)C(Br)C1CCl            -185
2-furyl          NC1=CC1c1ccco1        NC1(Br)C(Br)C1c1ccco1        -181
4-cyanophenyl    N#Cc1ccc(C2C=C2N)cc1  N#Cc1ccc(C2C(Br)C2(N)Br)cc1  -174
trifluoromethyl  NC1=CC1C(F)(F)F       NC1(Br)C(Br)C1C(F)(F)F       -163

Bond dissociation enthalpy:

substituent      molecule            product                     bond dissociation enthalpy (kJ/mol)
mercapto         CSC(CN)CS           CS[CH]CN + [CH2]S           321
carboxy          CSC(CN)CC(=O)O      CS[CH]CN + [CH2]C(=O)O      330
methoxycarbonyl  COC(=O)CC(CN)SC     [CH2]C(=O)OC + CS[CH]CN     332
ethyl            CCCC(CN)SC          [CH2]CC + CS[CH]CN          344
H                CSC(C)CN            CS[CH]CN + [CH3]            347
methylsulfonyl   CSC(CN)CS(C)(=O)=O  CS[CH]CN + [CH2]S(C)(=O)=O  359

substituent      molecule                product                          bond dissociation enthalpy (kJ/mol)
H                N#CCC=O                 N#C[CH]C=O + [H]                 370
trimethylsilyl   C[Si](C)(C)C(=O)CC#N    C[Si](C)(C)C(=O)[CH]C#N + [H]    371
methyl           CC(=O)CC#N              CC(=O)[CH]C#N + [H]              373
trifluoromethyl  N#CCC(=O)C(F)(F)F       N#C[CH]C(=O)C(F)(F)F + [H]       375
benzyl           N#CCC(=O)Cc1ccccc1      N#C[CH]C(=O)Cc1ccccc1 + [H]      376
4-cyanophenyl    N#CCC(=O)c1ccc(C#N)cc1  N#C[CH]C(=O)c1ccc(C#N)cc1 + [H]  377
cyanomethyl      N#CCC(=O)CC#N           N#C[CH]C(=O)CC#N + [H]           378
2-oxopropyl      CC(=O)CC(=O)CC#N        CC(=O)CC(=O)[CH]C#N + [H]        379
phenoxy          N#CCC(=O)Oc1ccccc1      N#C[CH]C(=O)Oc1ccccc1 + [H]      380
acetoxy          CC(=O)OC(=O)CC#N        CC(=O)OC(=O)[CH]C#N + [H]        383